Computed geometry and vibrations (isolated molecules, Å, at the energy minimum):

C#C[C@H]1CCC[C@H](C(=O)O[C@H]2CCN[C@H]3CCC[C@H]32)[C@@H](Cl)C1, C18H26ClNO2:

48
C#C[C@H]1CCC[C@H](C(=O)O[C@H]2CCN[C@H]3CCC[C@H]32)[C@@H](Cl)C1
C 6.827 -0.535 2.703
C 5.659 -0.644 2.423
C 4.235 -0.732 2.094
C 3.408 -0.370 3.334
C 1.897 -0.324 3.128
C 1.449 0.862 2.272
C 1.411 0.605 0.754
C 0.124 -0.122 0.425
O -0.012 -1.320 0.485
O -0.856 0.735 0.120
C -2.140 0.145 -0.199
C -3.182 1.226 -0.005
C -4.532 0.703 -0.470
N -4.432 0.339 -1.876
C -3.538 -0.795 -2.086
C -3.322 -1.012 -3.577
C -2.356 0.112 -3.993
C -1.601 0.518 -2.706
C -2.131 -0.421 -1.609
C 2.587 -0.212 0.234
Cl 2.642 0.011 -1.556
C 3.946 0.111 0.838
H 7.856 -0.450 2.949
H 4.019 -1.774 1.834
H 3.745 0.603 3.701
H 3.650 -1.094 4.113
H 1.530 -1.261 2.702
H 1.434 -0.235 4.112
H 2.113 1.707 2.463
H 0.452 1.188 2.571
H 1.393 1.567 0.245
H -2.314 -0.668 0.508
H -2.917 2.108 -0.588
H -3.220 1.512 1.047
H -4.828 -0.150 0.161
H -5.292 1.475 -0.359
H -5.346 0.116 -2.247
H -3.898 -1.701 -1.576
H -4.259 -0.996 -4.135
H -2.864 -1.990 -3.728
H -2.912 0.960 -4.386
H -1.676 -0.222 -4.774
H -0.521 0.422 -2.809
H -1.809 1.557 -2.456
H -1.533 -1.334 -1.602
H 2.367 -1.270 0.363
H 4.710 -0.126 0.100
H 4.038 1.176 1.060

Frequencies (harmonic, cm-1): 15, 23, 34, 53, 75, 80, 100, 117, 130, 144, 163, 168, 202, 228, 237, 259, 280, 299, 316, 329, 340, 372, 390, 406, 427, 464, 470, 511, 517, 539, 588, 610, 648, 651, 656, 674, 709, 752, 758, 795, 816, 838, 847, 854, 870, 880, 899, 912, 918, 923, 933, 962, 978, 994, 998, 1027, 1036, 1039, 1048, 1055, 1068, 1091, 1094, 1116, 1135, 1136, 1157, 1158, 1181, 1191, 1200, 1208, 1216, 1229, 1242, 1248, 1252, 1271, 1274, 1294, 1299, 1312, 1313, 1323, 1324, 1334, 1341, 1346, 1351, 1356, 1372, 1375, 1378, 1387, 1398, 1404, 1406, 1414, 1418, 1434, 1475, 1489, 1490, 1492, 1493, 1500, 1502, 1511, 1511, 1519, 1776, 2170, 2932, 2956, 3015, 3032, 3038, 3039, 3047, 3053, 3056, 3057, 3065, 3066, 3076, 3080, 3085, 3086, 3090, 3090, 3090, 3106, 3106, 3111, 3115, 3127, 3462, 3528
Zero-point energy: 1099.6 kJ/mol
Entropy at 298.15 K (vibrations below 60 cm^-1 counted as 60): 627.1 J/(mol K)
Rotational constants (GHz): 0.637, 0.120, 0.107

C#C[C@H]1CCC[C@H](C(=O)O[C@@H]2CCN[C@H]3CCC[C@H]23)[C@@H](Cl)C1, C18H26ClNO2:

48
C#C[C@H]1CCC[C@H](C(=O)O[C@@H]2CCN[C@H]3CCC[C@H]23)[C@@H](Cl)C1
C -0.351 -5.644 -1.728
C 0.030 -4.500 -1.745
C 0.537 -3.124 -1.802
C 0.064 -2.415 -3.080
C -1.454 -2.304 -3.192
C -2.089 -1.081 -2.526
C -1.576 -0.652 -1.147
C -0.503 0.424 -1.238
O 0.043 0.794 -2.246
O -0.249 0.930 -0.020
C 0.760 1.969 0.051
C 2.145 1.336 0.143
C 2.349 0.590 1.458
N 2.112 1.486 2.591
C 0.735 1.947 2.564
C 0.325 2.917 3.660
C -0.917 3.630 3.073
C -0.889 3.361 1.545
C 0.495 2.769 1.306
C -1.077 -1.747 -0.194
Cl -2.354 -2.995 -0.000
C 0.290 -2.348 -0.500
H -0.704 -6.644 -1.696
H 1.625 -3.212 -1.873
H 0.441 -2.996 -3.923
H 0.526 -1.429 -3.136
H -1.728 -2.268 -4.247
H -1.899 -3.216 -2.794
H -1.973 -0.218 -3.182
H -3.158 -1.270 -2.436
H -2.405 -0.169 -0.622
H 0.674 2.574 -0.850
H 2.883 2.136 0.070
H 2.298 0.667 -0.704
H 1.678 -0.282 1.483
H 3.372 0.220 1.511
H 2.300 0.995 3.455
H 0.026 1.101 2.553
H 1.143 3.623 3.813
H 0.120 2.430 4.612
H -1.835 3.244 3.514
H -0.887 4.696 3.288
H -1.652 2.632 1.272
H -1.067 4.260 0.958
H 1.240 3.572 1.320
H -0.998 -1.299 0.793
H 0.565 -2.987 0.340
H 0.988 -1.504 -0.490

Frequencies (harmonic, cm-1): 20, 38, 45, 57, 77, 82, 94, 111, 121, 164, 171, 188, 198, 204, 248, 264, 284, 311, 320, 341, 349, 353, 381, 409, 433, 470, 481, 544, 559, 573, 610, 622, 631, 638, 652, 667, 706, 744, 770, 775, 794, 812, 830, 846, 862, 871, 882, 911, 914, 916, 928, 955, 960, 966, 985, 1005, 1009, 1039, 1058, 1066, 1080, 1087, 1106, 1117, 1132, 1152, 1158, 1174, 1192, 1198, 1209, 1212, 1224, 1235, 1236, 1251, 1257, 1278, 1278, 1288, 1301, 1306, 1316, 1323, 1330, 1339, 1343, 1364, 1365, 1373, 1377, 1380, 1381, 1393, 1400, 1405, 1416, 1417, 1419, 1436, 1475, 1479, 1483, 1486, 1496, 1500, 1504, 1508, 1509, 1524, 1785, 2169, 2919, 2951, 3018, 3021, 3031, 3041, 3045, 3049, 3050, 3052, 3058, 3060, 3071, 3084, 3086, 3089, 3094, 3095, 3097, 3101, 3103, 3105, 3106, 3122, 3463, 3520
Zero-point energy: 1100.0 kJ/mol
Entropy at 298.15 K (vibrations below 60 cm^-1 counted as 60): 624.0 J/(mol K)
Rotational constants (GHz): 0.502, 0.146, 0.146

C#C[C@H]1CCC[C@H](C(C)(C)CCc2ccc3c(n2)CCCO3)C1, C21H29NO:

52
C#C[C@H]1CCC[C@H](C(C)(C)CCc2ccc3c(n2)CCCO3)C1
C -3.670 1.122 -0.384
C -3.318 0.347 0.471
C -2.875 -0.607 1.494
C -3.861 -1.774 1.628
C -3.835 -2.663 0.392
C -2.422 -3.163 0.104
C -1.450 -1.994 -0.087
C -0.029 -2.425 -0.531
C -0.099 -3.063 -1.921
C 0.586 -3.438 0.436
C 0.921 -1.215 -0.586
C 0.461 -0.039 -1.450
C 1.364 1.148 -1.273
C 2.188 1.617 -2.296
C 3.003 2.712 -2.062
C 2.973 3.309 -0.809
C 2.115 2.793 0.166
N 1.337 1.733 -0.072
C 2.022 3.434 1.522
C 2.623 4.832 1.486
C 3.946 4.784 0.752
O 3.773 4.396 -0.610
C -1.463 -1.126 1.174
H -3.981 1.814 -1.127
H -2.836 -0.068 2.443
H -4.866 -1.391 1.811
H -3.568 -2.360 2.503
H -4.200 -2.094 -0.467
H -4.513 -3.507 0.529
H -2.435 -3.801 -0.780
H -2.089 -3.783 0.942
H -1.856 -1.382 -0.900
H -0.635 -4.011 -1.902
H -0.602 -2.410 -2.635
H 0.907 -3.262 -2.295
H 1.604 -3.677 0.124
H 0.637 -3.043 1.452
H 0.020 -4.369 0.458
H 1.889 -1.564 -0.957
H 1.100 -0.841 0.424
H 0.433 -0.324 -2.503
H -0.548 0.265 -1.166
H 2.185 1.129 -3.261
H 3.656 3.113 -2.824
H 2.558 2.815 2.246
H 0.977 3.447 1.828
H 2.778 5.219 2.493
H 1.957 5.520 0.963
H 4.429 5.756 0.711
H 4.623 4.074 1.238
H -0.794 -0.272 1.077
H -1.122 -1.715 2.031

Frequencies (harmonic, cm-1): 12, 19, 33, 55, 62, 102, 109, 122, 139, 157, 171, 214, 226, 233, 257, 268, 277, 287, 307, 311, 339, 349, 378, 385, 414, 433, 448, 454, 464, 468, 487, 503, 540, 563, 565, 615, 630, 638, 643, 664, 733, 753, 760, 781, 789, 804, 842, 854, 874, 879, 895, 898, 920, 938, 946, 951, 956, 967, 971, 980, 1004, 1016, 1028, 1050, 1062, 1067, 1082, 1096, 1105, 1114, 1132, 1140, 1159, 1172, 1191, 1195, 1204, 1216, 1233, 1248, 1258, 1270, 1271, 1292, 1300, 1302, 1307, 1311, 1326, 1338, 1344, 1355, 1358, 1362, 1378, 1381, 1388, 1396, 1400, 1404, 1410, 1413, 1420, 1455, 1478, 1484, 1487, 1490, 1490, 1493, 1496, 1500, 1506, 1508, 1513, 1514, 1519, 1520, 1630, 1639, 2164, 3008, 3015, 3017, 3021, 3026, 3026, 3028, 3032, 3033, 3036, 3046, 3047, 3050, 3073, 3078, 3084, 3088, 3095, 3099, 3099, 3100, 3101, 3106, 3111, 3114, 3125, 3187, 3205, 3462
Zero-point energy: 1206.6 kJ/mol
Entropy at 298.15 K (vibrations below 60 cm^-1 counted as 60): 637.1 J/(mol K)
Rotational constants (GHz): 0.463, 0.128, 0.113

C#C[C@H]1CCC[C@@H](C(C)(C)CCc2ccc3c(n2)CCCO3)C1, C21H29NO:

52
C#C[C@H]1CCC[C@@H](C(C)(C)CCc2ccc3c(n2)CCCO3)C1
C 0.208 2.598 2.890
C 0.235 1.495 2.401
C 0.265 0.163 1.800
C 0.516 -0.929 2.842
C 0.585 -2.289 2.160
C -0.671 -2.573 1.340
C -0.925 -1.477 0.300
C -2.122 -1.771 -0.637
C -1.917 -3.123 -1.328
C -3.446 -1.824 0.128
C -2.277 -0.689 -1.726
C -1.049 -0.396 -2.610
C -0.181 0.726 -2.107
C -0.663 2.039 -2.087
C 0.129 3.046 -1.574
C 1.396 2.722 -1.097
C 1.818 1.394 -1.158
N 1.036 0.424 -1.657
C 3.159 0.997 -0.609
C 3.648 2.066 0.360
C 3.508 3.420 -0.301
O 2.142 3.734 -0.576
C -1.022 -0.128 1.017
H 0.183 3.570 3.315
H 1.093 0.142 1.085
H 1.436 -0.719 3.387
H -0.301 -0.915 3.568
H 0.732 -3.073 2.904
H 1.456 -2.312 1.498
H -0.567 -3.544 0.857
H -1.527 -2.643 2.019
H -0.035 -1.433 -0.340
H -2.666 -3.262 -2.110
H -2.022 -3.949 -0.626
H -0.930 -3.199 -1.786
H -4.262 -2.063 -0.556
H -3.678 -0.868 0.598
H -3.431 -2.590 0.903
H -3.097 -1.018 -2.370
H -2.616 0.244 -1.269
H -0.428 -1.283 -2.725
H -1.405 -0.126 -3.607
H -1.654 2.258 -2.462
H -0.205 4.073 -1.528
H 3.067 0.022 -0.131
H 3.870 0.880 -1.431
H 3.049 2.055 1.272
H 4.690 1.901 0.636
H 4.069 3.443 -1.240
H 3.860 4.227 0.337
H -1.860 -0.129 1.720
H -1.192 0.685 0.311

Frequencies (harmonic, cm-1): 24, 36, 47, 59, 74, 100, 108, 126, 141, 160, 183, 212, 234, 242, 261, 275, 281, 286, 312, 318, 338, 352, 380, 390, 423, 429, 438, 445, 471, 473, 486, 508, 517, 530, 557, 562, 596, 637, 641, 651, 710, 751, 755, 771, 800, 840, 851, 871, 880, 888, 892, 896, 920, 929, 950, 954, 955, 972, 975, 984, 993, 1019, 1024, 1052, 1066, 1071, 1094, 1097, 1104, 1116, 1126, 1143, 1151, 1166, 1198, 1199, 1210, 1215, 1231, 1242, 1256, 1273, 1278, 1279, 1292, 1306, 1309, 1313, 1321, 1333, 1347, 1350, 1352, 1368, 1381, 1384, 1385, 1385, 1396, 1403, 1410, 1415, 1421, 1452, 1480, 1486, 1487, 1489, 1490, 1491, 1494, 1495, 1504, 1509, 1511, 1514, 1522, 1523, 1626, 1641, 2166, 3006, 3015, 3015, 3021, 3023, 3026, 3027, 3029, 3033, 3034, 3042, 3043, 3047, 3063, 3073, 3084, 3090, 3091, 3098, 3100, 3103, 3105, 3110, 3114, 3117, 3124, 3181, 3205, 3462
Zero-point energy: 1206.3 kJ/mol
Entropy at 298.15 K (vibrations below 60 cm^-1 counted as 60): 631.4 J/(mol K)
Rotational constants (GHz): 0.394, 0.214, 0.173

C#C[C@H]1CCC[C@H](C(C)C)[C@]1(NC(C)=O)C(=O)C[C@@H]1CCCSC1, C20H31NO2S:

55
C#C[C@H]1CCC[C@H](C(C)C)[C@]1(NC(C)=O)C(=O)C[C@@H]1CCCSC1
C 1.681 1.517 4.019
C 1.101 0.722 3.320
C 0.379 -0.255 2.498
C -0.789 -0.834 3.308
C -1.867 0.210 3.529
C -2.334 0.758 2.190
C -1.202 1.417 1.390
C -1.815 2.210 0.207
C -2.676 1.397 -0.760
C -0.849 3.102 -0.571
C -0.030 0.417 1.134
N 1.112 1.177 0.632
C 2.368 0.661 0.518
C 3.463 1.674 0.304
O 2.596 -0.537 0.562
C -0.440 -0.670 0.119
O -1.225 -1.531 0.454
C 0.125 -0.609 -1.280
C -0.471 -1.650 -2.220
C 0.081 -3.056 -1.956
C 1.569 -3.211 -2.264
C 1.901 -2.890 -3.714
S 1.484 -1.188 -4.160
C -0.258 -1.252 -3.679
H 2.199 2.201 4.644
H 1.080 -1.052 2.252
H -0.391 -1.192 4.258
H -1.200 -1.685 2.770
H -1.476 1.023 4.147
H -2.709 -0.228 4.066
H -3.114 1.508 2.340
H -2.772 -0.054 1.611
H -0.751 2.171 2.050
H -2.502 2.893 0.717
H -3.434 0.813 -0.242
H -3.189 2.078 -1.440
H -2.089 0.714 -1.371
H -0.259 3.734 0.098
H -0.165 2.532 -1.196
H -1.415 3.768 -1.223
H 1.059 2.173 0.744
H 4.097 1.335 -0.511
H 4.067 1.715 1.210
H 3.085 2.670 0.083
H 1.204 -0.728 -1.205
H -0.021 0.400 -1.669
H -1.551 -1.686 -2.048
H -0.480 -3.764 -2.574
H -0.112 -3.323 -0.918
H 2.166 -2.577 -1.606
H 1.864 -4.243 -2.058
H 1.368 -3.565 -4.388
H 2.967 -2.995 -3.909
H -0.773 -1.956 -4.337
H -0.660 -0.257 -3.875

Frequencies (harmonic, cm-1): 17, 20, 28, 51, 63, 75, 90, 96, 102, 113, 131, 147, 149, 184, 197, 213, 217, 223, 247, 268, 271, 293, 316, 318, 325, 338, 352, 361, 384, 396, 405, 418, 436, 452, 466, 486, 510, 527, 553, 589, 614, 622, 630, 647, 651, 667, 679, 727, 738, 762, 806, 822, 828, 847, 856, 878, 899, 914, 927, 929, 938, 948, 973, 977, 993, 1004, 1013, 1020, 1024, 1046, 1058, 1060, 1079, 1088, 1100, 1108, 1121, 1123, 1143, 1153, 1160, 1169, 1182, 1218, 1225, 1235, 1251, 1256, 1267, 1298, 1301, 1302, 1305, 1314, 1329, 1333, 1346, 1363, 1369, 1374, 1379, 1380, 1390, 1398, 1402, 1404, 1407, 1410, 1412, 1429, 1459, 1468, 1470, 1478, 1485, 1494, 1495, 1496, 1498, 1503, 1504, 1508, 1517, 1521, 1537, 1740, 1751, 2160, 2976, 3005, 3016, 3023, 3025, 3030, 3030, 3033, 3037, 3039, 3050, 3054, 3061, 3062, 3080, 3080, 3085, 3089, 3092, 3098, 3099, 3105, 3118, 3121, 3125, 3131, 3136, 3144, 3152, 3458, 3644
Zero-point energy: 1262.8 kJ/mol
Entropy at 298.15 K (vibrations below 60 cm^-1 counted as 60): 701.8 J/(mol K)
Rotational constants (GHz): 0.340, 0.162, 0.150

C#C[C@H]1CCC[C@H](C(C)C)[C@@]1(NC(C)=O)C(=O)C[C@H]1CCCSC1, C20H31NO2S:

55
C#C[C@H]1CCC[C@H](C(C)C)[C@@]1(NC(C)=O)C(=O)C[C@H]1CCCSC1
C 2.353 2.595 -0.378
C 1.187 2.303 -0.479
C -0.248 2.030 -0.585
C -0.779 2.237 -2.005
C -2.298 2.258 -1.960
C -2.843 0.980 -1.331
C -2.251 0.626 0.048
C -2.814 1.464 1.234
C -4.114 2.210 0.933
C -3.075 0.577 2.452
C -0.691 0.656 -0.005
N -0.081 0.559 1.316
C 0.006 -0.614 1.994
C 0.749 -0.566 3.303
O -0.510 -1.637 1.572
C -0.159 -0.519 -0.885
O -0.915 -1.199 -1.536
C 1.342 -0.722 -0.974
C 1.722 -2.114 -1.465
C 3.155 -2.153 -2.003
C 4.233 -1.941 -0.942
C 4.176 -3.003 0.145
S 2.604 -2.983 1.038
C 1.508 -3.177 -0.388
H 3.385 2.837 -0.305
H -0.740 2.778 0.048
H -0.383 3.174 -2.396
H -0.421 1.435 -2.656
H -2.703 2.373 -2.966
H -2.610 3.139 -1.393
H -2.634 0.152 -2.004
H -3.927 1.042 -1.245
H -2.516 -0.416 0.235
H -2.071 2.215 1.522
H -4.916 1.513 0.687
H -4.424 2.762 1.821
H -4.024 2.922 0.116
H -3.868 -0.137 2.221
H -2.205 0.004 2.755
H -3.404 1.178 3.301
H 0.495 1.323 1.625
H 1.549 -1.302 3.262
H 0.063 -0.851 4.098
H 1.165 0.415 3.522
H 1.704 0.030 -1.683
H 1.818 -0.491 -0.024
H 1.048 -2.364 -2.287
H 3.321 -3.127 -2.474
H 3.262 -1.402 -2.789
H 5.215 -1.972 -1.419
H 4.127 -0.954 -0.486
H 4.949 -2.845 0.896
H 4.326 -3.996 -0.285
H 0.497 -3.130 0.014
H 1.668 -4.171 -0.810

Frequencies (harmonic, cm-1): 28, 33, 53, 57, 62, 72, 83, 94, 108, 123, 127, 138, 150, 168, 194, 203, 218, 226, 240, 274, 288, 299, 305, 316, 323, 333, 338, 385, 394, 403, 412, 416, 437, 440, 448, 472, 486, 518, 558, 578, 608, 608, 636, 644, 660, 664, 680, 728, 732, 761, 796, 832, 839, 848, 863, 881, 889, 904, 921, 926, 939, 958, 971, 974, 992, 1009, 1014, 1020, 1040, 1045, 1061, 1067, 1084, 1089, 1100, 1107, 1111, 1126, 1150, 1156, 1163, 1185, 1192, 1196, 1209, 1224, 1248, 1259, 1288, 1291, 1304, 1305, 1308, 1314, 1319, 1330, 1341, 1345, 1353, 1375, 1376, 1378, 1388, 1392, 1393, 1402, 1403, 1406, 1413, 1425, 1453, 1469, 1471, 1478, 1488, 1489, 1494, 1495, 1496, 1498, 1500, 1511, 1516, 1523, 1544, 1737, 1770, 2164, 3004, 3014, 3014, 3026, 3029, 3030, 3030, 3033, 3038, 3041, 3041, 3053, 3056, 3062, 3063, 3073, 3075, 3085, 3096, 3096, 3102, 3104, 3120, 3127, 3128, 3131, 3138, 3148, 3162, 3456, 3617
Zero-point energy: 1262.4 kJ/mol
Entropy at 298.15 K (vibrations below 60 cm^-1 counted as 60): 703.7 J/(mol K)
Rotational constants (GHz): 0.381, 0.164, 0.145